# Heats of reaction, calculated (gas phase, 298.15 K, ±0.6 kcal/mol)

reaction	type	ΔH (kcal/mol)
CC1(NN)OC1NN + chlorine, ClCl → CC1(NN)OC1(Cl)NN + hydrogen chloride, Cl	chlorination of a saturated carbon	-32.6
CC1(NN)OC1NN + water, O → CC(O)(NN)C(O)NN	opening of the epoxide with water	-24.0
CC1(NN)OC1NN + chlorine, ClCl → NNC1OC1(CCl)NN + hydrogen chloride, Cl	chlorination of a saturated carbon	-25.5